## Acidities, computed (isolated molecules, 298.15 K, from a machine-learned potential, ±2 kJ/mol)

### O=S(=O)(CBr)NCS

ion formed: atom; deprotonation enthalpy (kJ/mol)
O=S(=O)(CBr)NC[S-]: S; 1385
O=S(=O)(CBr)[N-]CS: N; 1389
O=S(=O)([CH-]Br)NCS: C; 1473

### O=S(=O)(CBr)NCc1ccccc1

O=S(=O)(CBr)[N-]Cc1ccccc1: N; 1412
O=S(=O)([CH-]Br)NCc1ccccc1: C; 1485

### O=S(=O)(CC(F)(F)F)NCBr

O=S(=O)([CH-]C(F)(F)F)NCBr: C; 1426

### O=S(=O)(CC(F)(F)F)NCC(F)(F)F

O=S(=O)(CC(F)(F)F)[N-]CC(F)(F)F: N; 1374
O=S(=O)([CH-]C(F)(F)F)NCC(F)(F)F: C; 1423